# Reaction energies, computed (isolated molecules, 298.15 K, ±0.6 kcal/mol)

| reaction | type | ΔH (kcal/mol) | ΔG (kcal/mol) |
| --- | --- | --- | --- |
| O=[N+]([O-])N1CCC(Cl)C1 → O=[N+]([O-])N1CC=CC1 + hydrogen chloride, Cl | loss of hydrogen chloride | 13.3 | 2.5 |
| O=[N+]([O-])N1CCC(F)C1 + chlorine, ClCl → O=[N+]([O-])N1CCC(F)(Cl)C1 + hydrogen chloride, Cl | chlorination of a saturated carbon | -29.7 | -28.9 |
| O=[N+]([O-])N1CCC(O)C1 + chlorine, ClCl → O=[N+]([O-])N1CCC(O)(Cl)C1 + hydrogen chloride, Cl | chlorination of a saturated carbon | -32.7 | -31.8 |
| O=[N+]([O-])N1CCC(S)C1 + chlorine, ClCl → O=[N+]([O-])N1CCC(S)(Cl)C1 + hydrogen chloride, Cl | chlorination of a saturated carbon | -28.4 | -27.3 |
| O=[N+]([O-])N1CCCC1 + chlorine, ClCl → O=[N+]([O-])N1CCC(Cl)C1 + hydrogen chloride, Cl | chlorination of a saturated carbon | -29.1 | -28.4 |
| OC1CCN(Br)C1 → BrN1C=CCC1 + water, O | loss of water | 8.1 | -3.3 |